Computed conformers (isolated molecules, atoms numbered as in the SMILES, hydrogens last, ±0.4 kJ/mol)

**CC(=O)N[C@@H]1C=CC1**

conformer  shape                                 ΔE (kJ/mol)
1          C1-C2-N4-C5 -177°; C2-N4-C5-C6 -159°  0.0
2          C1-C2-N4-C5 -174°; C2-N4-C5-C6 -162°  0.2
3          C1-C2-N4-C5 12°; C2-N4-C5-C6 -176°    8.2
4          C1-C2-N4-C5 -175°; C2-N4-C5-C6 51°    9.3

**CC(=O)OC1=C[C@@H](C#N)C1**

conformer  shape                               ΔE (kJ/mol)
1          C1-C2-O4-C5 -180°; C2-O4-C5-C6 0°   0.0
2          C1-C2-O4-C5 179°; C2-O4-C5-C6 178°  4.5
3          C1-C2-O4-C5 -7°; C2-O4-C5-C6 -8°    27.1
4          C1-C2-O4-C5 7°; C2-O4-C5-C6 -124°   29.2